# Enthalpies of isomers, calculated (gas phase, 298.15 K, from a machine-learned potential, ±0.9 kJ/mol)

## C10H18Si

isomer: ΔH relative to the lowest isomer listed (kJ/mol)
- C[Si](C)(C)[C@@H]1C=C[C@H](C)C=C1: 0.1
- C[Si](C)(C)[C@@H]1C=C[C@@H](C)C=C1: 0.0

## C8H11ClO

- C=CO[C@H](C=C)/C=C\CCl: 3.3
- C=CO[C@H](C=C)/C=C/CCl: 0.0